Isomers (calculated, gas phase, 298.15 K)

C11H16O (±0.02 eV)

isomer	relative enthalpy (eV)
C=CO[C@@H](/C=C/C(=C)C)C1CC1	0.000
C=CC/C=C/[C@@H](CC=C)OC=C	0.042
C=C/C=C/[C@@H](OC=C)C1CCC1	0.052
C#C/C=C\[C@@H](OC=C)C(C)(C)C	0.190
C=CO[C@@H](C=C)/C=C/C1CCC1	0.251
C#C[C@@H](/C=C/C(C)(C)C)OC=C	0.493

C7H15NO2Si (±0.009 eV)

isomer	relative enthalpy (eV)
C[Si](C)(C)[C@@H]1CC[C@@H]1[N+](=O)[O-]	0.000
C[Si](C)(C)[C@@H]1CC[C@H]1[N+](=O)[O-]	0.001

C14H10N6O2 (±0.04 eV)

isomer	relative enthalpy (eV)
N#Cc1nnn(CCc2cnc3ccc(C=O)c(O)c3c2)n1	0.000
C=Cc1cc(/C=C/c2nnno2)ccc1/N=N/c1cnoc1	4.482

C6H15BOS (±0.018 eV)

isomer	relative enthalpy (eV)
C[S@@](=O)BCC(C)(C)C	0.000
C[S@@](=O)CBC(C)(C)C	0.106